Effects of one substituent (calculated, isolated molecules, 298.15 K, from a machine-learned potential, ±0.02 eV)

Bond dissociation enthalpy:

{"substituent": "aminomethyl", "molecule": "NCC(NC(=O)c1ccccc1)c1ccccc1", "product": "NCC(NC(=O)c1c[c]ccc1)c1ccccc1 + [H]", "bond_dissociation_enthalpy_ev": 4.848}
{"substituent": "methylthio", "molecule": "CSC(NC(=O)c1ccccc1)c1ccccc1", "product": "CSC(NC(=O)c1c[c]ccc1)c1ccccc1 + [H]", "bond_dissociation_enthalpy_ev": 4.890}
{"substituent": "methoxy", "molecule": "COC(NC(=O)c1ccccc1)c1ccccc1", "product": "COC(NC(=O)c1c[c]ccc1)c1ccccc1 + [H]", "bond_dissociation_enthalpy_ev": 4.891}
{"substituent": "ethynyl", "molecule": "C#CC(NC(=O)c1ccccc1)c1ccccc1", "product": "C#CC(NC(=O)c1c[c]ccc1)c1ccccc1 + [H]", "bond_dissociation_enthalpy_ev": 4.892}
{"substituent": "mercapto", "molecule": "O=C(NC(S)c1ccccc1)c1ccccc1", "product": "O=C(NC(S)c1ccccc1)c1c[c]ccc1 + [H]", "bond_dissociation_enthalpy_ev": 4.892}
{"substituent": "hydroxy", "molecule": "O=C(NC(O)c1ccccc1)c1ccccc1", "product": "O=C(NC(O)c1ccccc1)c1c[c]ccc1 + [H]", "bond_dissociation_enthalpy_ev": 4.897}
{"substituent": "bromo", "molecule": "O=C(NC(Br)c1ccccc1)c1ccccc1", "product": "O=C(NC(Br)c1ccccc1)c1c[c]ccc1 + [H]", "bond_dissociation_enthalpy_ev": 4.897}
{"substituent": "amino", "molecule": "NC(NC(=O)c1ccccc1)c1ccccc1", "product": "NC(NC(=O)c1c[c]ccc1)c1ccccc1 + [H]", "bond_dissociation_enthalpy_ev": 4.900}

{"substituent": "ethyl", "molecule": "CCCNS(=O)(=O)C[N+](=O)[O-]", "product": "CCC[N]S(=O)(=O)C[N+](=O)[O-] + [H]", "bond_dissociation_enthalpy_ev": 4.485}
{"substituent": "methyl", "molecule": "CCNS(=O)(=O)C[N+](=O)[O-]", "product": "CC[N]S(=O)(=O)C[N+](=O)[O-] + [H]", "bond_dissociation_enthalpy_ev": 4.507}
{"substituent": "H", "molecule": "CNS(=O)(=O)C[N+](=O)[O-]", "product": "C[N]S(=O)(=O)C[N+](=O)[O-] + [H]", "bond_dissociation_enthalpy_ev": 4.510}
{"substituent": "aminomethyl", "molecule": "NCCNS(=O)(=O)C[N+](=O)[O-]", "product": "NCC[N]S(=O)(=O)C[N+](=O)[O-] + [H]", "bond_dissociation_enthalpy_ev": 4.525}
{"substituent": "methylthio", "molecule": "CSCNS(=O)(=O)C[N+](=O)[O-]", "product": "CSC[N]S(=O)(=O)C[N+](=O)[O-] + [H]", "bond_dissociation_enthalpy_ev": 4.547}
{"substituent": "cyclopropyl", "molecule": "O=[N+]([O-])CS(=O)(=O)NCC1CC1", "product": "O=[N+]([O-])CS(=O)(=O)[N]CC1CC1 + [H]", "bond_dissociation_enthalpy_ev": 4.552}
{"substituent": "carboxy", "molecule": "O=C(O)CNS(=O)(=O)C[N+](=O)[O-]", "product": "O=C(O)C[N]S(=O)(=O)C[N+](=O)[O-] + [H]", "bond_dissociation_enthalpy_ev": 4.755}
{"substituent": "bromo", "molecule": "O=[N+]([O-])CS(=O)(=O)NCBr", "product": "O=[N+]([O-])CS(=O)(=O)[N]CBr + [H]", "bond_dissociation_enthalpy_ev": 4.755}

Deprotonation enthalpy:

{"substituent": "cyano", "molecule": "N#CC(=O)CC(=O)C(F)F", "product": "N#CC(=O)[CH-]C(=O)C(F)F", "deprotonation_enthalpy_ev": 13.485}
{"substituent": "hydroxy", "molecule": "O=C(O)CC(=O)C(F)F", "product": "O=C(O)[CH-]C(=O)C(F)F", "deprotonation_enthalpy_ev": 13.861}
{"substituent": "acetoxy", "molecule": "CC(=O)OC(=O)CC(=O)C(F)F", "product": "CC(=O)OC(=O)[CH-]C(=O)C(F)F", "deprotonation_enthalpy_ev": 13.933}
{"substituent": "2-hydroxyethyl", "molecule": "O=C(CCO)CC(=O)C(F)F", "product": "O=C([CH-]C(=O)C(F)F)CCO", "deprotonation_enthalpy_ev": 14.040}
{"substituent": "H", "molecule": "O=CCC(=O)C(F)F", "product": "O=C[CH-]C(=O)C(F)F", "deprotonation_enthalpy_ev": 14.152}
{"substituent": "methoxymethyl", "molecule": "COCC(=O)CC(=O)C(F)F", "product": "COCC(=O)[CH-]C(=O)C(F)F", "deprotonation_enthalpy_ev": 14.288}